Bond lengths and angles (computed, isolated molecules, atoms numbered as in the SMILES, hydrogens last):

**COC(=O)/C(CN1CCC[C@H](C)C1)=N\O**

bond	length (Å)
C1-O2	1.435
O2-C3	1.327
C3=O4	1.219
C3-C5	1.484
C5-C6	1.499
C6-N7	1.459
N7-C8	1.463
C8-C9	1.528
C9-C10	1.525
C10-C11	1.526
C11-C12	1.520
C11-C13	1.529
C5=N14	1.291
N14-O15	1.360
C13-N7	1.458

angle	value (degrees)
C1-O2-C3	114.7
O2-C3-O4	123.1
O2-C3-C5	113.0
O4-C3-C5	124.0
C3-C5-C6	119.7
C3-C5-N14	123.6
C6-C5-N14	116.7
C5-C6-N7	109.1
C6-N7-C8	112.8
C6-N7-C13	113.1
C8-N7-C13	110.8
N7-C8-C9	113.7
C8-C9-C10	110.5
C9-C10-C11	111.1

**CN(C1CCNCC1)[C@]1(C#N)Sc2nccnc2[C@@H]1F**

bond	length (Å)
C1-N2	1.458
N2-C3	1.477
C3-C4	1.525
C4-C5	1.521
C5-N6	1.457
N6-C7	1.456
C7-C8	1.523
N2-C9	1.432
C9-C10	1.490
C10#N11	1.158
C9-S12	1.864
S12-C13	1.750
C13:N14	1.324
N14:C15	1.339
C15:C16	1.391
C16:N17	1.339
N17:C18	1.321
C18-C19	1.495
C19-F20	1.379
C8-C3	1.531
C19-C9	1.549
C18:C13	1.398

angle	value (degrees)
C1-N2-C3	114.3
C1-N2-C9	112.4
C3-N2-C9	115.9
N2-C3-C4	109.6
N2-C3-C8	115.7
C4-C3-C8	110.3
C3-C4-C5	110.1
C4-C5-N6	109.4
C5-N6-C7	111.2
N6-C7-C8	109.4
C7-C8-C3	109.5
N2-C9-C10	114.2
N2-C9-S12	109.8
N2-C9-C19	114.5

**CON1CCC(C(F)(F)F)CC1**

bond	length (Å)
C1-O2	1.415
O2-N3	1.434
N3-C4	1.457
C4-C5	1.520
C5-C6	1.526
C6-C7	1.507
C7-F8	1.340
C7-F9	1.340
C7-F10	1.340
C6-C11	1.526
C11-C12	1.520
C12-N3	1.457

angle	value (degrees)
C1-O2-N3	108.1
O2-N3-C4	105.9
O2-N3-C12	105.8
C4-N3-C12	110.4
N3-C4-C5	109.3
C4-C5-C6	109.9
C5-C6-C7	111.4
C5-C6-C11	110.2
C7-C6-C11	111.3
C6-C7-F8	112.3
C6-C7-F9	111.6
C6-C7-F10	111.7
F8-C7-F9	107.0
F8-C7-F10	107.0

**CS(=O)(=O)/C=N\OC(=O)CS**

bond	length (Å)
C1-S2	1.761
S2=O3	1.431
S2=O4	1.428
S2-C5	1.796
C5=N6	1.272
N6-O7	1.398
O7-C8	1.378
C8=O9	1.189
C8-C10	1.503
C10-S11	1.815

angle	value (degrees)
C1-S2-O3	108.4
C1-S2-O4	109.3
C1-S2-C5	103.8
O3-S2-O4	120.8
O3-S2-C5	104.2
O4-S2-C5	108.9
S2-C5-N6	128.3
C5-N6-O7	110.6
N6-O7-C8	112.6
O7-C8-O9	125.2
O7-C8-C10	108.3
O9-C8-C10	126.5
C8-C10-S11	110.9

**CC(=O)Nc1c[nH]c([N+](=O)[O-])n1**

bond	length (Å)
C1-C2	1.506
C2=O3	1.216
C2-N4	1.367
N4-C5	1.387
C5:C6	1.380
C6:N7	1.372
N7:C8	1.344
C8-N9	1.437
N9=O10	1.231
N9-O11	1.214
C8:N12	1.307
N12:C5	1.363

angle	value (degrees)
C1-C2-O3	122.9
C1-C2-N4	115.3
O3-C2-N4	121.8
C2-N4-C5	124.0
N4-C5-C6	129.9
N4-C5-N12	118.5
C6-C5-N12	111.6
C5-C6-N7	104.2
C6-N7-C8	106.7
N7-C8-N9	120.2
N7-C8-N12	113.8
N9-C8-N12	126.0
C8-N9-O10	115.5
C8-N9-O11	118.3

**FC(F)(F)c1ccc(C2=CCC[C@H]2[SiH3])cc1**

bond	length (Å)
F1-C2	1.342
C2-F3	1.338
C2-F4	1.337
C2-C5	1.498
C5:C6	1.392
C6:C7	1.385
C7:C8	1.400
C8-C9	1.471
C9=C10	1.343
C10-C11	1.502
C11-C12	1.538
C12-C13	1.548
C13-Si14	1.884
C8:C15	1.398
C15:C16	1.389
C16:C5	1.389
C13-C9	1.515

angle	value (degrees)
F1-C2-F3	106.7
F1-C2-F4	106.8
F1-C2-C5	111.7
F3-C2-F4	107.4
F3-C2-C5	111.9
F4-C2-C5	112.1
C2-C5-C6	120.1
C2-C5-C16	119.8
C6-C5-C16	120.0
C5-C6-C7	119.8
C6-C7-C8	121.1
C7-C8-C9	121.1
C7-C8-C15	118.1
C9-C8-C15	120.8